**Calculated bond dissociation enthalpies (isolated molecules, 298.15 K, machine-learned potential, ±0.5 kcal/mol)**

**CPC(C)=O**

| bond | radicals formed | bond dissociation enthalpy (kcal/mol) |
| --- | --- | --- |
| C-P | C[PH] + acetyl radical (C[C]=O) | 63.6 |
| C-P | methyl radical ([CH3]) + CC(=O)[PH] | 74.7 |
| C-C | CP[C]=O + methyl radical ([CH3]) | 78.4 |
| P-H | C[P]C(C)=O + hydrogen atom ([H]) | 80.2 |
| C-H | [CH2]C(=O)PC + hydrogen atom ([H]) | 96.1 |
| C-H | [CH2]PC(C)=O + hydrogen atom ([H]) | 98.2 |

**C#Cc1cnccc1OC**

| bond | radicals formed | bond dissociation enthalpy (kcal/mol) |
| --- | --- | --- |
| C-O | C#Cc1cnccc1[O] + methyl radical ([CH3]) | 70.2 |
| C-H | C#Cc1cnccc1O[CH2] + hydrogen atom ([H]) | 98.7 |
| C-O | C#Cc1[c]ccnc1 + methoxy radical (C[O]) | 103.7 |
| C-H | C#Cc1cn[c]cc1OC + hydrogen atom ([H]) | 107.4 |
| C-H | C#Cc1[c]nccc1OC + hydrogen atom ([H]) | 108.7 |
| C-H | C#Cc1cnc[c]c1OC + hydrogen atom ([H]) | 113.2 |
| C-H | [C]#Cc1cnccc1OC + hydrogen atom ([H]) | 130.5 |
| C-C | [C]#C + COc1[c]cncc1 | 139.2 |

**OCc1cccc(C=CCC2CC2)c1**

| bond | radicals formed | bond dissociation enthalpy (kcal/mol) |
| --- | --- | --- |
| C-H | OCc1cccc(C=C[CH]C2CC2)c1 + hydrogen atom ([H]) | 79.4 |
| C-C | [CH2]C=Cc1cccc(CO)c1 + [CH]1CC1 | 79.6 |
| C-O | hydroxyl radical ([OH]) + [CH2]c1cccc(C=CCC2CC2)c1 | 81.3 |
| C-H | O[CH]c1cccc(C=CCC2CC2)c1 + hydrogen atom ([H]) | 83.6 |
| C-C | [CH2]O + [c]1cccc(C=CCC2CC2)c1 | 99.0 |
| C-C | [CH]=Cc1cccc(CO)c1 + [CH2]C1CC1 | 99.3 |
| C-H | OCc1cccc([C]=CCC2CC2)c1 + hydrogen atom ([H]) | 104.0 |
| O-H | [O]Cc1cccc(C=CCC2CC2)c1 + hydrogen atom ([H]) | 105.1 |
| C-H | OCc1cccc(C=CC[C]2CC2)c1 + hydrogen atom ([H]) | 106.8 |
| C-H | OCc1cccc(C=[C]CC2CC2)c1 + hydrogen atom ([H]) | 108.3 |
| C-H | OCc1cccc(C=CCC2[CH]C2)c1 + hydrogen atom ([H]) | 108.8 |
| C-H | OCc1[c]c(C=CCC2CC2)ccc1 + hydrogen atom ([H]) | 112.0 |
| C-H | OCc1cc[c]c(C=CCC2CC2)c1 + hydrogen atom ([H]) | 112.2 |
| C-H | OCc1c[c]cc(C=CCC2CC2)c1 + hydrogen atom ([H]) | 112.5 |
| C-H | OCc1[c]ccc(C=CCC2CC2)c1 + hydrogen atom ([H]) | 113.1 |
| C-C | OCc1c[c]ccc1 + [CH]=CCC1CC1 | 116.7 |

**CC(=O)Nc1cc2cccc(N(C)C)c2[nH]1**

| bond | radicals formed | bond dissociation enthalpy (kcal/mol) |
| --- | --- | --- |
| C-N | C[N]c1cccc2cc(NC(C)=O)[nH]c12 + methyl radical ([CH3]) | 65.8 |
| C-N | acetyl radical (C[C]=O) + CN(C)c1cccc2cc([NH])[nH]c12 | 75.5 |
| N-H | CC(=O)[N]c1cc2cccc(N(C)C)c2[nH]1 + hydrogen atom ([H]) | 83.8 |
| N-H | CC(=O)NC1=Cc2cccc(N(C)C)c2[N]1 + hydrogen atom ([H]) | 86.5 |
| C-C | methyl radical ([CH3]) + CN(C)c1cccc2cc(N[C]=O)[nH]c12 | 90.4 |
| C-H | [CH2]N(C)c1cccc2cc(NC(C)=O)[nH]c12 + hydrogen atom ([H]) | 92.1 |
| C-N | CC(=O)Nc1cc2ccc[c]c2[nH]1 + C[N]C | 95.2 |
| C-H | [CH2]C(=O)Nc1cc2cccc(N(C)C)c2[nH]1 + hydrogen atom ([H]) | 97.5 |
| C-H | CC(=O)Nc1cc2c[c]cc(N(C)C)c2[nH]1 + hydrogen atom ([H]) | 112.4 |
| C-H | CC(=O)Nc1cc2cc[c]c(N(C)C)c2[nH]1 + hydrogen atom ([H]) | 112.8 |
| C-H | CC(=O)Nc1cc2[c]ccc(N(C)C)c2[nH]1 + hydrogen atom ([H]) | 113.6 |
| C-N | CC([NH])=O + CN(C)c1cccc2c[c][nH]c12 | 119.0 |
| C-H | CC(=O)Nc1[c]c2cccc(N(C)C)c2[nH]1 + hydrogen atom ([H]) | 120.3 |

**NCc1cc2cccc(C=O)c2[nH]1**

| bond | radicals formed | bond dissociation enthalpy (kcal/mol) |
| --- | --- | --- |
| C-N | amino radical ([NH2]) + [CH2]c1cc2cccc(C=O)c2[nH]1 | 71.3 |
| C-H | N[CH]c1cc2cccc(C=O)c2[nH]1 + hydrogen atom ([H]) | 80.4 |
| C-H | NCc1cc2cccc([C]=O)c2[nH]1 + hydrogen atom ([H]) | 91.9 |
| N-H | NCC1=Cc2cccc(C=O)c2[N]1 + hydrogen atom ([H]) | 97.5 |
| N-H | [NH]Cc1cc2cccc(C=O)c2[nH]1 + hydrogen atom ([H]) | 100.9 |
| C-C | [CH2]N + O=Cc1cccc2c[c][nH]c12 | 104.3 |
| C-C | NCc1cc2ccc[c]c2[nH]1 + formyl radical ([CH]=O) | 104.7 |
| C-H | NCc1cc2[c]ccc(C=O)c2[nH]1 + hydrogen atom ([H]) | 112.8 |
| C-H | NCc1cc2c[c]cc(C=O)c2[nH]1 + hydrogen atom ([H]) | 113.3 |
| C-H | NCc1cc2cc[c]c(C=O)c2[nH]1 + hydrogen atom ([H]) | 113.7 |
| C-H | NCc1[c]c2cccc(C=O)c2[nH]1 + hydrogen atom ([H]) | 120.0 |

**O=COCOc1ccccc1**

| bond | radicals formed | bond dissociation enthalpy (kcal/mol) |
| --- | --- | --- |
| C-O | [CH2]OC=O + phenoxy radical ([O]c1ccccc1) | 68.7 |
| C-O | [O]C=O + [CH2]Oc1ccccc1 | 91.8 |
| C-O | formyl radical ([CH]=O) + [O]COc1ccccc1 | 96.6 |
| C-H | O=[C]OCOc1ccccc1 + hydrogen atom ([H]) | 98.3 |
| C-H | O=CO[CH]Oc1ccccc1 + hydrogen atom ([H]) | 98.9 |
| C-O | [O]COC=O + phenyl radical ([c]1ccccc1) | 99.5 |
| C-H | O=COCOc1c[c]ccc1 + hydrogen atom ([H]) | 112.6 |
| C-H | O=COCOc1[c]cccc1 + hydrogen atom ([H]) | 113.0 |
| C-H | O=COCOc1cc[c]cc1 + hydrogen atom ([H]) | 113.7 |

**COC(=O)CC(=O)CS(C)(=O)=O**

| bond | radicals formed | bond dissociation enthalpy (kcal/mol) |
| --- | --- | --- |
| C-S | [CH2]C(=O)CC(=O)OC + C[S](=O)=O | 65.9 |
| C-S | COC(=O)CC(=O)C[S](=O)=O + methyl radical ([CH3]) | 73.7 |
| C-C | [CH2]C(=O)OC + CS(=O)(=O)C[C]=O | 82.6 |
| C-C | CO[C]=O + [CH2]C(=O)CS(C)(=O)=O | 86.8 |
| C-C | COC(=O)C[C]=O + [CH2]S(C)(=O)=O | 87.5 |
| C-O | methyl radical ([CH3]) + CS(=O)(=O)CC(=O)CC([O])=O | 90.2 |
| C-H | COC(=O)[CH]C(=O)CS(C)(=O)=O + hydrogen atom ([H]) | 93.1 |
| C-H | COC(=O)CC(=O)[CH]S(C)(=O)=O + hydrogen atom ([H]) | 99.9 |
| C-H | [CH2]OC(=O)CC(=O)CS(C)(=O)=O + hydrogen atom ([H]) | 100.1 |
| C-O | methoxy radical (C[O]) + CS(=O)(=O)CC(=O)C[C]=O | 101.0 |
| C-H | [CH2]S(=O)(=O)CC(=O)CC(=O)OC + hydrogen atom ([H]) | 104.7 |